Conformers, computed (isolated molecules, atoms numbered as in the SMILES, hydrogens last, machine-learned potential, ±0.1 kcal/mol)

**OB(O)c1ccc(Cl)s1**

{"conformer": "1", "shape": "H10-O1-B2-O3 0°; O1-B2-O3-H11 180°; O1-B2-C4-C5 179°", "delta_e_kcal_per_mol": 0.00}
{"conformer": "2", "shape": "H10-O1-B2-O3 180°; O1-B2-O3-H11 0°; O1-B2-C4-C5 180°", "delta_e_kcal_per_mol": 0.20}
{"conformer": "3", "shape": "H10-O1-B2-O3 0°; O1-B2-O3-H11 0°; O1-B2-C4-C5 180°", "delta_e_kcal_per_mol": 2.05}

**OB(O)c1ccc(S)s1**

{"conformer": "1", "shape": "H10-O1-B2-O3 0°; O1-B2-O3-H11 180°; O1-B2-C4-C5 -1°; C6-C7-S8-H14 -103°", "delta_e_kcal_per_mol": 0.00}
{"conformer": "2", "shape": "H10-O1-B2-O3 0°; O1-B2-O3-H11 180°; O1-B2-C4-C5 -179°; C6-C7-S8-H14 108°", "delta_e_kcal_per_mol": 0.03}
{"conformer": "3", "shape": "H10-O1-B2-O3 0°; O1-B2-O3-H11 0°; O1-B2-C4-C5 -1°; C6-C7-S8-H14 -104°", "delta_e_kcal_per_mol": 2.17}

**OCCc1ccc(-c2ccc(F)cc2)s1**

{"conformer": "1", "shape": "H16-O1-C2-C3 -57°; O1-C2-C3-C4 61°; C2-C3-C4-C5 -92°; C6-C7-C8-C9 29°", "delta_e_kcal_per_mol": 0.00}
{"conformer": "2", "shape": "H16-O1-C2-C3 62°; O1-C2-C3-C4 -65°; C2-C3-C4-C5 -91°; C6-C7-C8-C9 -151°", "delta_e_kcal_per_mol": 0.43}
{"conformer": "3", "shape": "H16-O1-C2-C3 -56°; O1-C2-C3-C4 61°; C2-C3-C4-C5 37°; C6-C7-C8-C9 -29°", "delta_e_kcal_per_mol": 1.16}
{"conformer": "4", "shape": "H16-O1-C2-C3 -180°; O1-C2-C3-C4 180°; C2-C3-C4-C5 -105°; C6-C7-C8-C9 -27°", "delta_e_kcal_per_mol": 1.42}
{"conformer": "5", "shape": "H16-O1-C2-C3 -179°; O1-C2-C3-C4 -180°; C2-C3-C4-C5 -93°; C6-C7-C8-C9 28°", "delta_e_kcal_per_mol": 1.49}

**OCCc1ccc(-c2ccco2)s1**

{"conformer": "1", "shape": "H14-O1-C2-C3 -57°; O1-C2-C3-C4 61°; C2-C3-C4-C5 -93°; C6-C7-C8-C9 -179°", "delta_e_kcal_per_mol": 0.00}
{"conformer": "2", "shape": "H14-O1-C2-C3 58°; O1-C2-C3-C4 -61°; C2-C3-C4-C5 93°; C6-C7-C8-C9 1°", "delta_e_kcal_per_mol": 0.37}
{"conformer": "3", "shape": "H14-O1-C2-C3 -178°; O1-C2-C3-C4 180°; C2-C3-C4-C5 -103°; C6-C7-C8-C9 -178°", "delta_e_kcal_per_mol": 1.48}
{"conformer": "4", "shape": "H14-O1-C2-C3 -180°; O1-C2-C3-C4 180°; C2-C3-C4-C5 98°; C6-C7-C8-C9 0°", "delta_e_kcal_per_mol": 1.88}
{"conformer": "5", "shape": "H14-O1-C2-C3 -170°; O1-C2-C3-C4 69°; C2-C3-C4-C5 -77°; C6-C7-C8-C9 179°", "delta_e_kcal_per_mol": 1.95}

**OCCc1ccc(-c2cccs2)s1**

{"conformer": "1", "shape": "H14-O1-C2-C3 -57°; O1-C2-C3-C4 61°; C2-C3-C4-C5 -93°; C6-C7-C8-C9 160°", "delta_e_kcal_per_mol": 0.00}
{"conformer": "2", "shape": "H14-O1-C2-C3 62°; O1-C2-C3-C4 -65°; C2-C3-C4-C5 -92°; C6-C7-C8-C9 -25°", "delta_e_kcal_per_mol": 1.00}
{"conformer": "3", "shape": "H14-O1-C2-C3 179°; O1-C2-C3-C4 -179°; C2-C3-C4-C5 107°; C6-C7-C8-C9 155°", "delta_e_kcal_per_mol": 1.48}
{"conformer": "4", "shape": "H14-O1-C2-C3 68°; O1-C2-C3-C4 176°; C2-C3-C4-C5 -108°; C6-C7-C8-C9 -168°", "delta_e_kcal_per_mol": 1.71}
{"conformer": "5", "shape": "H14-O1-C2-C3 170°; O1-C2-C3-C4 -68°; C2-C3-C4-C5 78°; C6-C7-C8-C9 -161°", "delta_e_kcal_per_mol": 1.93}

**OCCc1ccc([C@H]2CO2)s1**

{"conformer": "1", "shape": "H12-O1-C2-C3 -57°; O1-C2-C3-C4 61°; C2-C3-C4-C5 -95°; C6-C7-C8-C9 -58°", "delta_e_kcal_per_mol": 0.00}
{"conformer": "2", "shape": "H12-O1-C2-C3 56°; O1-C2-C3-C4 -62°; C2-C3-C4-C5 92°; C6-C7-C8-C9 -58°", "delta_e_kcal_per_mol": 0.01}
{"conformer": "3", "shape": "H12-O1-C2-C3 180°; O1-C2-C3-C4 179°; C2-C3-C4-C5 -111°; C6-C7-C8-C9 -59°", "delta_e_kcal_per_mol": 1.46}
{"conformer": "4", "shape": "H12-O1-C2-C3 178°; O1-C2-C3-C4 -180°; C2-C3-C4-C5 101°; C6-C7-C8-C9 -57°", "delta_e_kcal_per_mol": 1.50}
{"conformer": "5", "shape": "H12-O1-C2-C3 -68°; O1-C2-C3-C4 -177°; C2-C3-C4-C5 99°; C6-C7-C8-C9 -59°", "delta_e_kcal_per_mol": 1.65}